## Geometry (computed, isolated molecules, Å, at the energy minimum)

40
C14H20N2O3S
H 2.935 0.700 1.613
O -2.455 -0.685 1.837
C 0.170 -2.007 -1.967
H 1.989 -1.128 0.091
H -0.590 -2.465 -2.600
H -1.450 -0.228 -0.477
H -2.860 -0.667 3.874
C -2.590 0.024 3.074
H 0.121 -0.206 -3.083
H 2.133 -0.015 -1.922
C -1.498 -1.647 1.856
C 0.493 -0.131 1.150
N 0.612 -2.546 1.466
H 0.038 -2.391 -0.957
C -1.363 1.540 -1.684
C 2.352 2.299 0.309
H -2.663 -3.419 2.439
H 3.193 2.947 0.547
C 0.059 -0.491 -2.024
C -0.136 -1.457 1.469
H 3.616 0.610 -0.013
C -1.286 0.030 -1.524
C 1.033 1.746 -1.578
C 1.231 0.245 -1.359
C 1.598 -0.108 0.108
H -1.664 0.542 3.312
C -1.730 -2.968 2.145
O 2.084 2.528 -1.072
H 1.147 -2.340 -2.322
H -1.378 1.779 -2.760
C 2.714 0.847 0.554
H -3.391 0.740 2.921
N -0.232 2.166 -1.006
H 1.493 2.584 0.913
H -2.284 1.924 -1.246
S -0.289 -3.836 1.938
H -2.091 -0.440 -2.094
O 0.165 0.824 1.822
H -0.290 3.174 -1.086
H 1.066 1.926 -2.663
SMILES: COc1csnc1C(=O)[C@@H]1CCO[C@@H]2NCC[C@H](C)[C@@H]21

17
C6H9OP
C -0.069 2.058 -1.746
H 2.631 0.435 -1.384
P 0.716 -1.081 0.637
C 1.612 0.761 -1.276
C -0.523 1.179 -0.824
C 0.586 0.314 -0.505
H -1.520 1.145 -0.419
H -0.524 2.875 -2.275
H 0.748 0.457 2.513
H -0.910 -2.870 0.820
H -0.049 -1.059 2.937
C 0.049 -0.300 2.162
C -0.771 -2.036 0.132
H -1.673 -1.423 0.133
O 1.239 1.820 -2.038
H -0.617 -2.440 -0.867
H -0.924 0.164 1.997
SMILES: CP(C)c1ccoc1

33
C15H15NO2
H -3.351 -1.760 -3.074
H -3.025 -2.211 -5.475
C -1.066 -1.300 -5.552
C 0.592 -0.365 3.875
H -1.043 0.736 2.883
H 2.398 -0.095 5.089
C 2.110 1.471 3.574
C 0.218 -0.049 1.392
N 0.767 0.256 -2.816
C -0.549 0.128 -0.818
C -1.573 -0.511 -1.446
C 0.020 0.540 2.762
H 1.097 -1.212 3.414
H 0.990 2.321 1.875
H -2.465 -0.793 -0.903
H 1.415 1.006 -1.023
C -0.243 -0.389 -3.472
H 1.109 1.056 5.432
H 2.781 0.952 2.886
H -0.935 -1.504 -6.606
H 2.641 2.328 3.985
C -1.438 -0.792 -2.826
H 0.265 2.579 3.455
C 1.606 0.498 4.636
H 0.841 -0.339 -5.319
O 1.058 -0.838 1.061
C -2.441 -1.454 -3.573
C 0.826 1.865 2.850
C -0.079 -0.656 -4.850
C -2.257 -1.703 -4.909
H -0.195 -0.753 4.518
O -0.684 0.489 0.515
C 0.610 0.498 -1.539
SMILES: O=C(Oc1cnc2ccccc2c1)C1CCCC1

14
C5H7FO
H -1.764 -1.321 0.710
H 0.171 0.565 2.155
C 0.178 1.136 -1.272
H -0.622 1.063 -2.010
C -0.756 0.053 1.940
O 1.499 -0.377 0.193
F 1.140 1.996 -1.780
H 0.444 -2.168 -0.168
H 1.281 -0.642 -1.895
H -0.205 1.560 -0.348
C 0.292 -1.109 0.014
H -1.605 0.237 2.581
C -0.842 -0.790 0.913
C 0.789 -0.202 -1.034
SMILES: C=C[C@@H]1O[C@@H]1CF

14
C5H7FO
H 1.323 -0.022 2.696
O -0.881 0.314 0.870
H -1.361 1.523 -2.846
C 0.525 0.133 0.712
C -0.642 0.010 -1.576
H -0.606 -1.566 -0.059
C -0.423 -0.506 -0.208
H 1.059 1.009 0.358
F 2.404 -1.104 1.394
H -1.591 1.799 -1.025
C 1.167 -0.645 1.816
C -1.229 1.178 -1.832
H -0.291 -0.623 -2.381
H 0.548 -1.501 2.081
SMILES: C=C[C@@H]1O[C@H]1CF